Computed reaction energies (isolated molecules, 298.15 K, from a machine-learned potential, ±3 kJ/mol):

reaction,reaction enthalpy (kJ/mol),ΔG (kJ/mol),log10 K
C#CCC=NCc1cccs1 + ClCl → C#CCC=NCc1ccc(Cl)s1 + Cl,-106.9,-104.3,18.3
NC(=O)C=CC[N+](=O)[O-] + [H][H] → NC(=O)CCC[N+](=O)[O-],-131.4,-91.7,16.1
CN(C)c1cc(F)[nH]n1 + O[N+](=O)[O-] → CN(C)c1n[nH]c(F)c1[N+](=O)[O-] + O,-95.0,-86.6,15.2
CCC(C)(C)C=O + [H][H] → CCC(C)(C)CO,-67.6,-30.6,5.4
CP(CS)NS(=O)(=O)c1nn[nH]n1 + ClCl → O=S(=O)(NP(CS)CCl)c1nn[nH]n1 + Cl,-103.3,-101.3,17.8
NC1CCO1 + ClCl → NC1(Cl)CCO1 + Cl,-140.2,-137.5,24.1
C#CC(O)NC(=O)c1ccccc1 + C → C#CC(O)NC=O + Cc1ccccc1,39.6,26.5,-4.6
CC(C)c1cc(C(F)(F)F)[nH]n1 + O[N+](=O)[O-] → CC(C)c1n[nH]c(C(F)(F)F)c1[N+](=O)[O-] + O,-101.1,-91.8,16.1
CS(=O)(=O)c1ccc(O)c(CO)c1 + ClCl → CS(=O)(=O)c1ccc(O)c(C(O)Cl)c1 + Cl,-130.3,-127.6,22.4
N#CCC1CCC(CF)C1 + C → CC1CCC(CC#N)C1 + CF,24.9,20.3,-3.6
NCc1nc2ccc(C3CC3)cc2[nH]1 + O[N+](=O)[O-] → NCc1nc2cc([N+](=O)[O-])c(C3CC3)cc2[nH]1 + O,-121.2,-114.5,20.1
[SiH3]C=CC1CCC1 + O → OC(C[SiH3])C1CCC1,-43.9,4.0,-0.7